**Calculated geometry (gas phase, Å, at the energy minimum)**

**Nc1nnc2nnc(Br)c(C(=O)CCO)c2c1N, C9H9BrN6O2**

Rotational constants (GHz): 0.502, 0.254, 0.177

27
C9H9BrN6O2
C -0.4003 1.0021 0.6346
H -2.7093 -1.9919 -1.1577
N 0.1450 2.5848 2.3893
O -4.2422 -0.8133 -0.4104
H -3.9685 -0.1190 -1.0150
C -0.7375 1.8888 1.6210
H 3.3303 -1.7653 -1.5217
H 0.0496 -0.2527 -1.8829
H -3.4827 -2.5204 0.3366
C 1.8580 1.5587 1.2444
N 3.2082 1.4860 1.1896
O -1.7810 0.5496 -1.2307
N 3.7442 0.6725 0.3253
H 4.6666 -0.8077 -1.2565
C -2.0398 -0.9623 0.6065
H -2.4200 -0.6401 1.5777
N 1.4118 2.4061 2.2210
C 2.9868 -0.0323 -0.5360
C -1.4621 0.2303 -0.1027
C -3.1230 -1.6493 -0.2062
H -1.2053 -1.6445 0.8043
Br -2.5377 2.2651 2.0031
C 0.9901 0.8433 0.3874
N 0.9255 -0.6549 -1.5855
C 1.5985 0.0555 -0.6095
H 1.5185 -0.8702 -2.3743
N 3.6760 -0.8191 -1.4515

**Nc1nncc(C(=O)O)c1NC(=O)c1nn[nH]n1, C7H6N8O3**

Rotational constants (GHz): 0.744, 0.286, 0.214

24
C7H6N8O3
H 1.6669 -3.3477 -0.9671
N -2.7182 0.3925 1.3868
O -1.3177 -1.5028 -1.3326
N -4.5918 -0.3406 0.8317
C 1.8507 0.9180 -0.1392
H 1.7537 4.0172 0.5035
N 1.0730 -2.6282 -0.5841
H 3.8486 1.6545 -0.4947
C -1.3490 -0.7750 -0.3602
N -3.8048 -0.9207 -0.0503
C -2.6271 -0.4407 0.3243
N 3.7341 -0.3357 -0.9279
H -5.5881 -0.4840 0.8490
C 1.6921 -1.4066 -0.6277
H 0.1268 -2.6379 -0.9404
H -0.4969 0.5946 0.8636
C 1.0473 -0.2121 -0.2069
C 3.1925 0.7989 -0.5225
O 2.1636 3.2336 0.1151
C 1.3357 2.2116 0.3684
N -0.2804 -0.1682 0.2275
O 0.2929 2.3589 0.9646
N 2.9791 -1.4276 -0.9815
N -3.9829 0.4479 1.7010

**Nc1nncc(SB(O)O)n1, C3H5BN4O2S**

Rotational constants (GHz): 1.979, 0.636, 0.482

16
C3H5BN4O2S
O -1.3973 0.5843 3.6414
N 1.5695 1.3338 -2.0310
C 0.4809 -0.6254 -1.6184
C 1.2050 1.7442 -0.8308
H -0.5736 -2.3587 -1.5751
C 0.4290 0.9326 0.0163
B -0.9809 0.2337 2.4006
H 1.5254 2.7307 -0.5311
O -1.2469 -0.9566 1.8435
N 0.1676 -1.8738 -2.0443
H 0.3124 -2.0597 -3.0197
S -0.0092 1.5862 1.5798
N 0.0620 -0.2723 -0.3877
H -1.8928 -0.1223 4.0615
N 1.2049 0.1268 -2.4516
H -0.8560 -1.0034 0.9468

**Nc1nncc(SCOB(OC(F)(F)F)c2cnco2)n1, C8H7BF3N5O3S**

Rotational constants (GHz): 0.364, 0.203, 0.145

28
C8H7BF3N5O3S
C -0.3585 2.2538 -3.8642
C -1.3073 1.2633 -2.1971
H 0.6241 -0.9251 -2.2422
S 1.7959 0.3487 -0.6683
N 1.4144 -2.6356 3.3009
N 2.7340 -0.7741 3.5320
C -2.0718 2.2961 -2.6438
N 3.2818 0.3130 3.0005
N 1.5901 -1.2411 1.4770
F -2.2289 -0.1970 1.6934
C 3.0018 0.6389 1.7512
F -3.1887 -1.6138 0.3906
F -4.2684 0.1042 1.0928
H 1.4837 -2.7147 4.2988
B -1.5078 0.2578 -1.0458
H 0.6075 -3.0289 2.8532
C -3.0836 -0.3198 0.6815
C 0.6235 -0.9247 -1.1557
H 3.4656 1.5338 1.3633
H 0.4177 2.4144 -4.5909
O -0.6753 -0.7161 -0.6372
O -2.7182 0.4129 -0.3862
H -3.0227 2.6250 -2.2647
O -0.1831 1.2365 -3.0024
H 0.9667 -1.8743 -0.7611
C 2.1352 -0.1531 0.9802
N -1.4523 2.9228 -3.7105
C 1.9243 -1.5029 2.7548

**Nc1nnccc1S, C4H5N3S**

Rotational constants (GHz): 3.097, 1.571, 1.047

13
C4H5N3S
H -2.4536 -0.3140 1.1257
H -1.4850 -0.2916 -2.3454
H -2.2492 0.4789 -1.0508
S -1.6591 0.6524 1.6063
C 2.0821 -0.1057 0.3473
C 1.0147 0.2251 1.1847
N 1.9326 -0.4362 -0.9272
H 3.0983 -0.1182 0.7134
C -0.3475 -0.1235 -0.7207
N 0.7130 -0.4374 -1.4611
H 1.1769 0.4660 2.2255
C -0.2497 0.2126 0.6471
N -1.5734 -0.2083 -1.3448

**Nc1nncn1CN[C@]1(C(=O)O)S[C@H]2CCSC[C@@]21CCO, C12H19N5O3S2**

Rotational constants (GHz): 0.442, 0.175, 0.161

41
C12H19N5O3S2
H 4.1673 -3.1093 -0.3799
H 0.2483 1.6904 -0.6595
H 4.2155 -1.3697 -0.1082
S 0.3859 -0.6968 2.0754
O -2.1208 -3.1827 -1.5119
H 2.0448 -3.2800 0.9141
H -1.7494 4.5360 -1.4040
N -1.1094 4.1132 -0.7470
O -2.0089 0.8184 -0.7525
H -0.4913 -2.6785 -2.5707
H 0.9038 -0.6597 -2.4435
H 0.3857 1.9608 2.2400
H 0.7927 3.2092 1.0562
C -1.8353 3.5450 0.2951
N -3.4185 2.7430 1.5308
O -2.3982 -0.7976 0.7532
H 2.0377 0.2392 -1.4172
C 0.1544 2.3514 1.2521
N -1.2297 2.8129 1.2712
H -2.9743 0.7835 -0.8132
C -0.0755 -2.3569 -0.4726
C 3.5497 -2.2202 -0.2609
N -3.1329 3.5357 0.4232
S 2.7296 -2.0352 -1.8784
C 1.7202 -1.1408 0.8921
H -1.3464 -1.3036 -1.8977
C 2.6116 -2.3517 0.9472
H -2.1521 1.7049 2.8761
H 3.2145 -2.3563 1.8574
N 0.4557 1.3418 0.2703
C 1.5198 -0.7102 -1.5452
C -1.0104 -2.3227 -1.6816
C -0.1299 0.0249 0.4550
H 0.5951 -3.2043 -0.5843
C -2.2807 2.3306 2.0093
H -2.6068 -2.8728 -0.7423
H -0.6689 -2.5295 0.4241
C -1.6356 -0.0477 0.2051
C 0.7398 -1.0726 -0.2884
H 2.3546 -0.2539 0.8406
H -0.4519 4.8121 -0.4294